Proton affinities, computed (isolated molecules, 298.15 K, ±2 kJ/mol)

OCCn1cnnc1

ion formed	atom	proton affinity (kJ/mol)
OCCn1cn[nH+]c1	N	956.4
[OH2+]CCn1cnnc1	O	731.7

OCCn1cnnn1

ion formed	atom	proton affinity (kJ/mol)
OCCn1c[nH+]nn1	N	894.6
OCCn1cn[nH+]n1	N	887.2
OCCn1cnn[nH+]1	N	841.5

OCCn1ncc(F)n1

ion formed	atom	proton affinity (kJ/mol)
OCCn1nc(F)c[nH+]1	N	865.2
OCCn1ncc(F)[nH+]1	N	857.3

OCCn1nnnc1Cl

ion formed	atom	proton affinity (kJ/mol)
OCCn1nn[nH+]c1Cl	N	876.1
OCCn1n[nH+]nc1Cl	N	870.0
OCCn1[nH+]nnc1Cl	N	832.8

OCN(C(F)(F)F)C1(NO)CCC2NCNCC2C1

ion formed	atom	proton affinity (kJ/mol)
OCN(C(F)(F)F)C1(NO)CCC2NC[NH2+]CC2C1	N	952.9
OCN(C(F)(F)F)C1(NO)CCC2[NH2+]CNCC2C1	N	950.4
OCN(C(F)(F)F)C1([NH2+]O)CCC2NCNCC2C1	N	928.2
OC[NH+](C(F)(F)F)C1(NO)CCC2NCNCC2C1	N	865.5

OCN(O)c1nnno1

ion formed	atom	proton affinity (kJ/mol)
OCN(O)c1[nH+]nno1	N	851.4
OCN(O)c1n[nH+]no1	N	796.9
OCN(O)c1nn[nH+]o1	N	772.2
OCN([OH2+])c1nnno1	O	692.8